**Computed isomers of C8H13F (gas phase, 298.15 K, from a machine-learned potential, ±0.8 kJ/mol)**

isomer: enthalpy above the lowest of these (kJ/mol)
CC(C)(C)/C=C/C=C\F: 0.0
CC(C)(C)/C=C/C=C/F: 2.1
CC(C)(C)/C=C\C=C/F: 17.5
CC(C)(C)/C=C\C=C\F: 20.3